Conformers, calculated (gas phase, atoms numbered as in the SMILES, hydrogens last, ±0.4 kJ/mol)

**NC[C@H]1C[C@@H](S)C(=O)O1**

| conformer | shape | ΔE (kJ/mol) |
| --- | --- | --- |
| 1 | H10-N1-C2-C3 172°; N1-C2-C3-C4 -56°; C4-C5-S6-H18 155° | 0.0 |
| 2 | H10-N1-C2-C3 -177°; N1-C2-C3-C4 178°; C4-C5-S6-H18 153° | 0.8 |
| 3 | H10-N1-C2-C3 -62°; N1-C2-C3-C4 -177°; C4-C5-S6-H18 154° | 2.4 |
| 4 | H10-N1-C2-C3 -55°; N1-C2-C3-C4 -60°; C4-C5-S6-H18 153° | 2.9 |
| 5 | H10-N1-C2-C3 63°; N1-C2-C3-C4 -179°; C4-C5-S6-H18 165° | 3.1 |

**CO[C@](O)(Cc1ccc(Cl)cc1)OC(C)=O**

| conformer | shape | ΔE (kJ/mol) |
| --- | --- | --- |
| 1 | C1-O2-C3-O4 -54°; O2-C3-O4-H20 174°; O2-C3-C5-C6 -72°; C3-C5-C6-C7 -104°; O2-C3-O13-C14 -175°; hydrogen bond O4-H···O16 1.97 Å | 0.0 |
| 2 | C1-O2-C3-O4 -47°; O2-C3-O4-H20 172°; O2-C3-C5-C6 67°; C3-C5-C6-C7 -87°; O2-C3-O13-C14 -169°; hydrogen bond O4-H···O16 1.90 Å | 4.0 |
| 3 | C1-O2-C3-O4 -51°; O2-C3-O4-H20 157°; O2-C3-C5-C6 -174°; C3-C5-C6-C7 -82°; O2-C3-O13-C14 -154°; hydrogen bond O4-H···O16 1.76 Å | 5.2 |
| 4 | C1-O2-C3-O4 -52°; O2-C3-O4-H20 86°; O2-C3-C5-C6 -172°; C3-C5-C6-C7 -82°; O2-C3-O13-C14 -100°; hydrogen bond O4-H···O16 1.77 Å | 8.9 |
| 5 | C1-O2-C3-O4 58°; O2-C3-O4-H20 62°; O2-C3-C5-C6 -169°; C3-C5-C6-C7 -81°; O2-C3-O13-C14 -74°; hydrogen bond O4-H···O16 1.88 Å | 9.1 |

**CC(C)c1ccc2nc(CN)[nH]c2c1**

| conformer | shape | ΔE (kJ/mol) |
| --- | --- | --- |
| 1 | C1-C2-C4-C5 63°; N8-C9-C10-N11 -154°; C9-C10-N11-H26 -165° | 0.0 |
| 2 | C1-C2-C4-C5 -108°; N8-C9-C10-N11 155°; C9-C10-N11-H26 -78° | 0.9 |
| 3 | C1-C2-C4-C5 101°; N8-C9-C10-N11 153°; C9-C10-N11-H26 166° | 1.1 |
| 4 | C1-C2-C4-C5 -63°; N8-C9-C10-N11 0°; C9-C10-N11-H26 -56° | 7.4 |

**CS(=O)(=O)N[C@H](C(=O)O)C(F)(F)F**

| conformer | shape | ΔE (kJ/mol) |
| --- | --- | --- |
| 1 | C1-S2-N5-C6 -107°; S2-N5-C6-C7 -126°; N5-C6-C7-O8 -7°; C6-C7-O9-H19 179°; N5-C6-C10-F11 -172° | 0.0 |
| 2 | C1-S2-N5-C6 114°; S2-N5-C6-C7 -66°; N5-C6-C7-O8 -23°; C6-C7-O9-H19 179°; N5-C6-C10-F11 -173° | 8.9 |
| 3 | C1-S2-N5-C6 -100°; S2-N5-C6-C7 -78°; N5-C6-C7-O8 155°; C6-C7-O9-H19 179°; N5-C6-C10-F11 57° | 10.5 |
| 4 | C1-S2-N5-C6 71°; S2-N5-C6-C7 -89°; N5-C6-C7-O8 141°; C6-C7-O9-H19 -179°; N5-C6-C10-F11 55° | 14.3 |

**ONc1nsc(C(F)(F)F)n1**

| conformer | shape | ΔE (kJ/mol) |
| --- | --- | --- |
| 1 | H12-O1-N2-C3 107°; O1-N2-C3-N4 -31°; S5-C6-C7-F8 118° | 0.0 |
| 2 | H12-O1-N2-C3 -108°; O1-N2-C3-N4 -139°; S5-C6-C7-F8 -120° | 1.4 |

**COC(=O)c1cc(C#N)c2c(OC)cnnc2c1**

| conformer | shape | ΔE (kJ/mol) |
| --- | --- | --- |
| 1 | C1-O2-C3-O4 0°; O2-C3-C5-C6 -180°; C10-C11-O12-C13 -180° | 0.0 |
| 2 | C1-O2-C3-O4 0°; O2-C3-C5-C6 0°; C10-C11-O12-C13 180° | 1.5 |